Conformers, computed (isolated molecules, atoms numbered as in the SMILES, hydrogens last, machine-learned potential, ±0.4 kJ/mol)

**C[P@@](CC(F)(F)F)[C@@H]1CNC[C@@H]1N(C=O)C(=O)C/C=N/O**

| conformer | shape | ΔE (kJ/mol) |
| --- | --- | --- |
| 1 | C1-P2-C3-C4 38°; P2-C3-C4-F5 -69°; C1-P2-C8-C9 -155°; C11-C12-N13-C14 126°; C12-N13-C14-O15 3° | 0.00 |
| 2 | C1-P2-C3-C4 41°; P2-C3-C4-F5 52°; C1-P2-C8-C9 -156°; C11-C12-N13-C14 -33°; C12-N13-C14-O15 -177° | 0.47 |
| 3 | C1-P2-C3-C4 62°; P2-C3-C4-F5 -173°; C1-P2-C8-C9 -167°; C11-C12-N13-C14 -45°; C12-N13-C14-O15 172° | 6.22 |
| 4 | C1-P2-C3-C4 40°; P2-C3-C4-F5 54°; C1-P2-C8-C9 -158°; C11-C12-N13-C14 119°; C12-N13-C14-O15 179° | 13.67 |
| 5 | C1-P2-C3-C4 -79°; P2-C3-C4-F5 61°; C1-P2-C8-C9 80°; C11-C12-N13-C14 123°; C12-N13-C14-O15 6° | 18.33 |

**C[P@@](CC(F)(F)F)[C@@H]1CNC[C@@H]1N(C=O)C(=O)C/C=N\O**

| conformer | shape | ΔE (kJ/mol) |
| --- | --- | --- |
| 1 | C1-P2-C3-C4 -100°; P2-C3-C4-F5 56°; C1-P2-C8-C9 -70°; C11-C12-N13-C14 -35°; C12-N13-C14-O15 -2°; hydrogen bond N10-H···O15 2.21 Å | 0.00 |
| 2 | C1-P2-C3-C4 -86°; P2-C3-C4-F5 -62°; C1-P2-C8-C9 -168°; C11-C12-N13-C14 -58°; C12-N13-C14-O15 176° | 8.78 |
| 3 | C1-P2-C3-C4 -85°; P2-C3-C4-F5 59°; C1-P2-C8-C9 -165°; C11-C12-N13-C14 -57°; C12-N13-C14-O15 171° | 13.24 |
| 4 | C1-P2-C3-C4 -172°; P2-C3-C4-F5 -63°; C1-P2-C8-C9 80°; C11-C12-N13-C14 -41°; C12-N13-C14-O15 -172° | 14.20 |
| 5 | C1-P2-C3-C4 -86°; P2-C3-C4-F5 -62°; C1-P2-C8-C9 -163°; C11-C12-N13-C14 129°; C12-N13-C14-O15 173°; hydrogen bond N10-H···O17 2.20 Å | 14.31 |

**C[P@@](CC(F)(F)F)[C@@H]1CNC[C@H]1N(C=O)C(=O)C/C=N/O**

| conformer | shape | ΔE (kJ/mol) |
| --- | --- | --- |
| 1 | C1-P2-C3-C4 -167°; P2-C3-C4-F5 -179°; C1-P2-C8-C9 79°; C11-C12-N13-C14 68°; C12-N13-C14-O15 -4° | 0.00 |
| 2 | C1-P2-C3-C4 179°; P2-C3-C4-F5 179°; C1-P2-C8-C9 64°; C11-C12-N13-C14 64°; C12-N13-C14-O15 -1° | 6.28 |
| 3 | C1-P2-C3-C4 -88°; P2-C3-C4-F5 177°; C1-P2-C8-C9 75°; C11-C12-N13-C14 -119°; C12-N13-C14-O15 -5°; hydrogen bond N10-H···O17 2.30 Å | 7.33 |
| 4 | C1-P2-C3-C4 -88°; P2-C3-C4-F5 57°; C1-P2-C8-C9 -180°; C11-C12-N13-C14 -115°; C12-N13-C14-O15 -1° | 8.87 |
| 5 | C1-P2-C3-C4 58°; P2-C3-C4-F5 -52°; C1-P2-C8-C9 -34°; C11-C12-N13-C14 51°; C12-N13-C14-O15 -2° | 12.38 |